## Reaction energies (calculated, isolated molecules, 298.15 K, ±3 kJ/mol)

reaction	heat of reaction (kJ/mol)	ΔG (kJ/mol)	log10 K
FC(F)(F)CC=Cc1ccccc1 + chlorine, ClCl -> FC(F)(F)CC=Cc1ccccc1Cl + hydrogen chloride, Cl	-121.1	-117.4	20.6
FC(F)(F)CC=Cc1ccccc1 + methane, C -> styrene, C=Cc1ccccc1 + CCC(F)(F)F	15.5	6.2	-1.1